## Isomers of C8H12O2 (computed, isolated molecules, 298.15 K, from a machine-learned potential, ±0.8 kJ/mol)

| isomer | relative enthalpy (kJ/mol) |
| --- | --- |
| O=C[C@H]1CC[C@H](C=O)CC1 | 0 |
| O=C[C@H]1CC[C@@H](C=O)CC1 | 1 |